# Conformers, computed (isolated molecules, atoms numbered as in the SMILES, hydrogens last, ±0.1 kcal/mol)

## C#CCSCCC

conformer: shape | ΔE (kcal/mol)
1: C2-C3-S4-C5 -55°; C3-S4-C5-C6 -66°; S4-C5-C6-C7 -178° | 0.00
2: C2-C3-S4-C5 -55°; C3-S4-C5-C6 -63°; S4-C5-C6-C7 -61° | 0.12
3: C2-C3-S4-C5 61°; C3-S4-C5-C6 180°; S4-C5-C6-C7 180° | 0.57
4: C2-C3-S4-C5 61°; C3-S4-C5-C6 -178°; S4-C5-C6-C7 -66° | 0.86
5: C2-C3-S4-C5 -63°; C3-S4-C5-C6 -179°; S4-C5-C6-C7 -66° | 0.90

## C#CCSCCC#N

1: C2-C3-S4-C5 50°; C3-S4-C5-C6 66°; S4-C5-C6-C7 178° | 0.00
2: C2-C3-S4-C5 51°; C3-S4-C5-C6 62°; S4-C5-C6-C7 59° | 0.43
3: C2-C3-S4-C5 -61°; C3-S4-C5-C6 94°; S4-C5-C6-C7 180° | 0.52
4: C2-C3-S4-C5 60°; C3-S4-C5-C6 -178°; S4-C5-C6-C7 -179° | 0.87
5: C2-C3-S4-C5 -60°; C3-S4-C5-C6 94°; S4-C5-C6-C7 66° | 1.29